Computed conformers (isolated molecules, atoms numbered as in the SMILES, hydrogens last, machine-learned potential, ±0.4 kJ/mol):

CC(C)[C@@H]1CCC[C@H]2CCCC[C@H]21

conformer	shape	energy above the lowest (kJ/mol)
1	C1-C2-C4-C5 -166°	0.00
2	C1-C2-C4-C5 51°	0.65
3	C1-C2-C4-C5 49°	11.79
4	C1-C2-C4-C5 -56°	13.42
5	C1-C2-C4-C5 -175°	19.96

Fc1ccc(/C=C/C=C/C=C/c2ccco2)cc1

conformer	shape	energy above the lowest (kJ/mol)
1	C4-C5-C6-C7 0°; C6-C7-C8-C9 -180°; C8-C9-C10-C11 -180°; C10-C11-C12-C13 -180°	0.00
2	C4-C5-C6-C7 -1°; C6-C7-C8-C9 -180°; C8-C9-C10-C11 -180°; C10-C11-C12-C13 2°	5.13

Fc1ccc(/C=C/C=C\C=C/c2ccco2)cc1

conformer	shape	energy above the lowest (kJ/mol)
1	C4-C5-C6-C7 -175°; C6-C7-C8-C9 -180°; C8-C9-C10-C11 -180°; C10-C11-C12-C13 180°	0.00
2	C4-C5-C6-C7 5°; C6-C7-C8-C9 -180°; C8-C9-C10-C11 -170°; C10-C11-C12-C13 23°	3.41
3	C4-C5-C6-C7 -20°; C6-C7-C8-C9 -173°; C8-C9-C10-C11 50°; C10-C11-C12-C13 10°	11.68
4	C4-C5-C6-C7 17°; C6-C7-C8-C9 37°; C8-C9-C10-C11 -172°; C10-C11-C12-C13 -179°	13.51

Fc1ccc(/C=C/C=C\C=C\c2ccco2)cc1

conformer	shape	energy above the lowest (kJ/mol)
1	C4-C5-C6-C7 180°; C6-C7-C8-C9 -179°; C8-C9-C10-C11 -179°; C10-C11-C12-C13 180°	0.00
2	C4-C5-C6-C7 0°; C6-C7-C8-C9 -180°; C8-C9-C10-C11 180°; C10-C11-C12-C13 0°	5.67
3	C4-C5-C6-C7 -167°; C6-C7-C8-C9 37°; C8-C9-C10-C11 -173°; C10-C11-C12-C13 -179°	14.16

C=C[C@@H](O/C=C/SC)[Si](C)(C)C

conformer	shape	energy above the lowest (kJ/mol)
1	C1-C2-C3-O4 -12°; C2-C3-O4-C5 -75°; C3-O4-C5-C6 175°; C5-C6-S7-C8 115°; C2-C3-Si9-C10 174°	0.00
2	C1-C2-C3-O4 135°; C2-C3-O4-C5 -67°; C3-O4-C5-C6 169°; C5-C6-S7-C8 116°; C2-C3-Si9-C10 -177°	2.92
3	C1-C2-C3-O4 136°; C2-C3-O4-C5 -69°; C3-O4-C5-C6 -175°; C5-C6-S7-C8 -117°; C2-C3-Si9-C10 -56°	3.03
4	C1-C2-C3-O4 -8°; C2-C3-O4-C5 -144°; C3-O4-C5-C6 -4°; C5-C6-S7-C8 -112°; C2-C3-Si9-C10 -61°	4.69

C=C[C@@H](O/C=C\SC)[Si](C)(C)C

conformer	shape	energy above the lowest (kJ/mol)
1	C1-C2-C3-O4 -11°; C2-C3-O4-C5 -77°; C3-O4-C5-C6 -176°; C5-C6-S7-C8 -54°; C2-C3-Si9-C10 -66°	0.00
2	C1-C2-C3-O4 -12°; C2-C3-O4-C5 -73°; C3-O4-C5-C6 171°; C5-C6-S7-C8 -176°; C2-C3-Si9-C10 176°	0.01
3	C1-C2-C3-O4 -12°; C2-C3-O4-C5 -74°; C3-O4-C5-C6 173°; C5-C6-S7-C8 49°; C2-C3-Si9-C10 175°	0.53
4	C1-C2-C3-O4 138°; C2-C3-O4-C5 -71°; C3-O4-C5-C6 -163°; C5-C6-S7-C8 162°; C2-C3-Si9-C10 -177°	2.91